**Computed conformers of COC[C@H](S)C=O (isolated molecules, atoms numbered as in the SMILES, hydrogens last, from a machine-learned potential, ±0.1 kcal/mol)**

conformer	shape	relative energy (kcal/mol)
1	C1-O2-C3-C4 173°; O2-C3-C4-S5 57°; C3-C4-S5-H14 -51°; C3-C4-C6-O7 -17°	0.00
2	C1-O2-C3-C4 177°; O2-C3-C4-S5 -67°; C3-C4-S5-H14 -69°; C3-C4-C6-O7 11°	0.65
3	C1-O2-C3-C4 -178°; O2-C3-C4-S5 58°; C3-C4-S5-H14 161°; C3-C4-C6-O7 -120°	1.03
4	C1-O2-C3-C4 69°; O2-C3-C4-S5 172°; C3-C4-S5-H14 -52°; C3-C4-C6-O7 -124°	1.08
5	C1-O2-C3-C4 -85°; O2-C3-C4-S5 -160°; C3-C4-S5-H14 -66°; C3-C4-C6-O7 21°	1.30